# Conformers (computed, gas phase, atoms numbered as in the SMILES, hydrogens last, ±0.1 kcal/mol)

## CC(=O)[C@H]1CC[C@H](C#N)C1

| conformer | shape | energy above the lowest (kcal/mol) |
| --- | --- | --- |
| 1 | C1-C2-C4-C5 86° | 0.00 |
| 2 | C1-C2-C4-C5 86° | 0.33 |
| 3 | C1-C2-C4-C5 153° | 0.46 |

## C/N=C\CC(C)(C)C

| conformer | shape | energy above the lowest (kcal/mol) |
| --- | --- | --- |
| 1 | N2-C3-C4-C5 -101°; C3-C4-C5-C6 65° | 0.00 |
| 2 | N2-C3-C4-C5 -101°; C3-C4-C5-C6 -174° | 0.02 |
| 3 | N2-C3-C4-C5 111°; C3-C4-C5-C6 176° | 0.31 |

## C1CC1[C@@H]1CC[C@@H]1C1CC1

| conformer | shape | energy above the lowest (kcal/mol) |
| --- | --- | --- |
| 1 | C2-C3-C4-C5 -169°; C6-C7-C8-C9 93° | 0.00 |
| 2 | C2-C3-C4-C5 -94°; C6-C7-C8-C9 51° | 0.35 |
| 3 | C2-C3-C4-C5 -54°; C6-C7-C8-C9 -31° | 1.20 |
| 4 | C2-C3-C4-C5 151°; C6-C7-C8-C9 159° | 2.98 |
| 5 | C2-C3-C4-C5 21°; C6-C7-C8-C9 -74° | 3.72 |

## CC[C@H](O)C(=O)OCC=O

| conformer | shape | energy above the lowest (kcal/mol) |
| --- | --- | --- |
| 1 | C1-C2-C3-O4 61°; C2-C3-O4-H17 -113°; C2-C3-C5-O6 114°; C3-C5-O7-C8 178°; C5-O7-C8-C9 -77°; hydrogen bond O4-H···O6 2.08 Å | 0.00 |
| 2 | C1-C2-C3-O4 -59°; C2-C3-O4-H17 -130°; C2-C3-C5-O6 123°; C3-C5-O7-C8 -173°; C5-O7-C8-C9 75°; hydrogen bond O4-H···O6 2.06 Å | 0.64 |
| 3 | C1-C2-C3-O4 -169°; C2-C3-O4-H17 -95°; C2-C3-C5-O6 97°; C3-C5-O7-C8 174°; C5-O7-C8-C9 -74°; hydrogen bond O4-H···O6 2.15 Å | 0.99 |
| 4 | C1-C2-C3-O4 -161°; C2-C3-O4-H17 -128°; C2-C3-C5-O6 118°; C3-C5-O7-C8 -174°; C5-O7-C8-C9 75°; hydrogen bond O4-H···O6 2.05 Å | 2.05 |
| 5 | C1-C2-C3-O4 62°; C2-C3-O4-H17 -164°; C2-C3-C5-O6 -41°; C3-C5-O7-C8 171°; C5-O7-C8-C9 -75° | 2.54 |

## C/N=C(/CCN)[C@H]1CO1

| conformer | shape | energy above the lowest (kcal/mol) |
| --- | --- | --- |
| 1 | N2-C3-C4-C5 89°; C3-C4-C5-N6 53°; C4-C5-N6-H17 177°; N2-C3-C7-C8 108° | 0.00 |
| 2 | N2-C3-C4-C5 -6°; C3-C4-C5-N6 -66°; C4-C5-N6-H17 -170°; N2-C3-C7-C8 -114° | 0.55 |
| 3 | N2-C3-C4-C5 -99°; C3-C4-C5-N6 62°; C4-C5-N6-H17 -51°; N2-C3-C7-C8 103° | 0.69 |
| 4 | N2-C3-C4-C5 -102°; C3-C4-C5-N6 176°; C4-C5-N6-H17 61°; N2-C3-C7-C8 105° | 1.15 |
| 5 | N2-C3-C4-C5 -131°; C3-C4-C5-N6 51°; C4-C5-N6-H17 56°; N2-C3-C7-C8 -118° | 1.74 |

## O=C(Cc1ccccc1)Nc1cccc(O)c1

| conformer | shape | energy above the lowest (kcal/mol) |
| --- | --- | --- |
| 1 | O1-C2-C3-C4 -178°; C2-C3-C4-C5 87°; O1-C2-N10-C11 0°; C2-N10-C11-C12 180°; C14-C15-O16-H29 -180° | 0.00 |
| 2 | O1-C2-C3-C4 -173°; C2-C3-C4-C5 -88°; O1-C2-N10-C11 -2°; C2-N10-C11-C12 -178°; C14-C15-O16-H29 -179° | 0.04 |
| 3 | O1-C2-C3-C4 172°; C2-C3-C4-C5 -91°; O1-C2-N10-C11 2°; C2-N10-C11-C12 -6°; C14-C15-O16-H29 1° | 1.00 |
| 4 | O1-C2-C3-C4 -171°; C2-C3-C4-C5 86°; O1-C2-N10-C11 -1°; C2-N10-C11-C12 180°; C14-C15-O16-H29 1° | 1.05 |